## Heats of reaction (calculated, gas phase, 298.15 K, ±2 kJ/mol)

{"reaction": "CO[SiH2]CC(=O)O + C ⇌ CC[SiH2]OC + O=CO", "delta_h_kj_per_mol": 51, "gibbs_energy_of_reaction_kj_per_mol": 40}
{"reaction": "CO[SiH2]CO + ClCl ⇌ CO[SiH2]C(O)Cl + Cl", "delta_h_kj_per_mol": -139, "gibbs_energy_of_reaction_kj_per_mol": -137}